Relaxed molecules, computed positions (Å). Atoms in the order of the SMILES, hydrogens last

29
C12H15NO
C 2.325 3.025 0.285
C 1.460 2.141 0.797
C 1.684 1.542 2.156
C 0.262 1.700 0.044
C -0.328 2.514 -0.933
C -1.443 2.086 -1.634
C -1.998 0.834 -1.374
C -1.438 0.016 -0.401
C -2.008 -1.349 -0.111
N -1.157 -2.429 -0.583
C -0.197 -2.979 0.207
C 0.681 -4.008 -0.459
O -0.054 -2.671 1.379
C -0.319 0.459 0.307
H 3.188 3.344 0.854
H 2.209 3.434 -0.709
H 1.900 0.475 2.088
H 2.524 2.024 2.651
H 0.798 1.649 2.782
H 0.075 3.500 -1.121
H -1.892 2.730 -2.377
H -2.875 0.505 -1.917
H -2.122 -1.494 0.961
H -2.986 -1.453 -0.580
H -1.132 -2.623 -1.567
H 1.700 -3.626 -0.485
H 0.365 -4.253 -1.471
H 0.680 -4.910 0.149
H 0.097 -0.192 1.064

SMILES: C=C(C)c1cccc(CNC(C)=O)c1

20
C6H12OSi
C 1.477 0.949 -0.417
C 1.254 0.192 0.670
Si 2.175 0.562 2.251
C 0.324 -0.954 0.687
C -0.953 -0.976 0.275
C -1.716 0.138 -0.368
C -2.010 -0.177 -1.833
O -0.829 -0.347 -2.598
H 2.170 1.780 -0.380
H 0.987 0.756 -1.364
H 1.235 0.953 3.322
H 2.898 -0.644 2.707
H 3.133 1.657 2.009
H 0.703 -1.855 1.160
H -1.501 -1.904 0.411
H -2.672 0.268 0.145
H -1.164 1.074 -0.302
H -2.549 0.649 -2.292
H -2.641 -1.069 -1.899
H -0.320 -1.049 -2.184

SMILES: C=C([SiH3])/C=C\CCO

20
C8H10O2
O 1.113 1.915 -1.009
C 1.098 2.372 0.331
C 0.478 1.354 1.284
C -0.964 1.109 0.970
C -1.480 0.056 0.316
C -0.765 -1.082 -0.231
C 0.498 -1.324 -0.690
C 0.519 -2.685 -1.121
C -0.728 -3.170 -0.901
O -1.526 -2.213 -0.367
H 0.209 1.699 -1.254
H 2.138 2.548 0.599
H 0.564 3.324 0.410
H 1.045 0.424 1.238
H 0.561 1.749 2.299
H -1.661 1.871 1.300
H -2.555 0.003 0.193
H 1.292 -0.603 -0.759
H 1.348 -3.224 -1.544
H -1.186 -4.126 -1.065

SMILES: OCC/C=C\c1ccco1